## Enthalpies of isomers of C14H26BrN3O4S, computed (isolated molecules, 298.15 K, machine-learned potential, ±0.014 eV)

| isomer | enthalpy above the lowest of these (eV) |
| --- | --- |
| COC1(CC[C@]2(S(N)(=O)=O)CC[C@@](Br)(C=O)NC2)CCNCC1 | 0.081 |
| COC1(CC[C@]2(S(N)(=O)=O)CC[C@](Br)(C=O)NC2)CCNCC1 | 0.000 |